**Isomers (computed, isolated molecules, 298.15 K)**

C12H14OS2 (±1 kJ/mol)

| isomer | ΔH relative to the lowest isomer listed (kJ/mol) |
| --- | --- |
| C=C[C@H](S)S/C=C/c1ccc(OC)cc1 | 0.0 |
| C=C[C@H](S)S/C=C\c1ccc(OC)cc1 | 0.0 |

C12H15BN4O4S (±4 kJ/mol)

| isomer | ΔH relative to the lowest isomer listed (kJ/mol) |
| --- | --- |
| O=C[C@]1(CNc2ccc3nsnc3c2)C[C@H](B(O)O)OCN1 | 0.0 |
| O=S(=O)(c1cnc2ccnnc2c1B(O)O)[C@H]1CCCCN1 | 68.9 |

C17H25F2NO2 (±1.3 kJ/mol)

| isomer | ΔH relative to the lowest isomer listed (kJ/mol) |
| --- | --- |
| N[C@H]1C[C@H]2CC[C@]21C(=O)CC[C@H]1CCO[C@H]2[C@H](C1)[C@H]2C(F)F | 0.0 |
| N[C@H]1C[C@H]2CC[C@]21C(=O)CC[C@H]1CCO[C@H]2[C@H](C1)[C@@H]2C(F)F | 4.5 |
| N[C@H]1C[C@H]2CC[C@@]21C(=O)CC[C@@H]1CCO[C@H]2[C@H](C1)[C@@H]2C(F)F | 193.2 |

C16H16ClN (±1.2 kJ/mol)

| isomer | ΔH relative to the lowest isomer listed (kJ/mol) |
| --- | --- |
| CN(/C=C/c1ccc(Cl)cc1)Cc1ccccc1 | 0.0 |
| CN(/C=C\c1ccc(Cl)cc1)Cc1ccccc1 | 16.2 |

C13H21ClN2O5S (±1.3 kJ/mol)

| isomer | ΔH relative to the lowest isomer listed (kJ/mol) |
| --- | --- |
| COC(=O)[C@]1(S(N)(=O)=O)CC[C@]2(C(C)=O)CC[C@@H](Cl)[C@@H]2CN1 | 0.0 |
| COC(=O)[C@]1(S(N)(=O)=O)CC[C@]2(C(C)=O)CC[C@H](Cl)[C@@H]2CN1 | 11.6 |
| COC(=O)[C@]1(S(N)(=O)=O)CC[C@]2(C(C)=O)CC[C@@H](Cl)[C@H]2CN1 | 12.4 |
| COC(=O)[C@]1(S(N)(=O)=O)CC[C@@]2(C(C)=O)CC[C@H](Cl)[C@@H]2CN1 | 28.4 |

C9H11ClN2O4S2 (±1.2 kJ/mol)

| isomer | ΔH relative to the lowest isomer listed (kJ/mol) |
| --- | --- |
| C#C[C@]1(C#N)C[C@H](S(N)(=O)=O)[C@@H](S(C)(=O)=O)[C@@H]1Cl | 0.0 |
| C#C[C@]1(C#N)C[C@@H](S(N)(=O)=O)[C@H](S(C)(=O)=O)[C@@H]1Cl | 15.2 |
| C#C[C@]1(C#N)C[C@H](S(N)(=O)=O)[C@H](S(C)(=O)=O)[C@H]1Cl | 17.7 |
| C#C[C@]1(C#N)C[C@H](S(N)(=O)=O)[C@H](S(C)(=O)=O)[C@@H]1Cl | 21.5 |

C12H16S (±1 kJ/mol)

| isomer | ΔH relative to the lowest isomer listed (kJ/mol) |
| --- | --- |
| CS/C=C\c1cccc(C(C)C)c1 | 0.0 |
| CS/C=C/c1cccc(C(C)C)c1 | 0.2 |

C12H17NO (±3 kJ/mol)

| isomer | ΔH relative to the lowest isomer listed (kJ/mol) |
| --- | --- |
| NC(=O)CCCCCc1ccccc1 | 0.0 |
| CC(=O)NCCCCc1ccccc1 | 17.7 |
| CC(=O)CCCCc1ccc(N)cc1 | 52.0 |
| CC/C(=N\Cc1ccc(C)cc1)OC | 114.9 |
| C/N=C(/CCCO)c1ccc(C)cc1 | 122.6 |
| CCC/C(=N\Cc1ccccc1)OC | 122.7 |